# Electron affinities of radicals, calculated (isolated molecules, 298.15 K, ±0.02 eV)

radical: anion; electron affinity (eV)
- [NH]C(CCO)CCO: [NH-]C(CCO)CCO; 1.746
- NC(CC[O])CCO: NC(CC[O-])CCO; 2.482
- OC(C[S])C(O)Cc1ccccc1: OC(C[S-])C(O)Cc1ccccc1; 2.690
- [CH2]C(=O)C(=O)C1CC1: [CH2-]C(=O)C(=O)C1CC1; 2.291
- CC(=O)C(=O)[C]1CC1: CC(=O)C(=O)[C-]1CC1; 2.153
- OCC=C[S]: OCC=C[S-]; 2.559
- C1=c2nccnc2=N[N]1: c1cnc2n[n-]cc2n1; 3.443
- CSN1CC[C](C(C)=O)CC1=O: CSN1CC[C-](C(C)=O)CC1=O; 2.003
- [CH2]C(=O)C1CCN(SC)C(=O)C1: [CH2-]C(=O)C1CCN(SC)C(=O)C1; 2.317
- CSN1CCC(C(C)=O)[CH]C1=O: CSN1CCC(C(C)=O)[CH-]C1=O; 2.066
- COC[N]c1cccc([N+](=O)[O-])c1: COC[N-]c1cccc([N+](=O)[O-])c1; 2.499
- [CH2]S(=O)(=O)N1CCOC(N(C)C)C1: [CH2-]S(=O)(=O)N1CCOC(N(C)C)C1; 2.334
- [CH2]C(=O)OCC(=O)C=CCN(C)C: [CH2-]C(=O)OCC(=O)C=CCN(C)C; 2.212
- CC(=O)O[CH]C(=O)C=CCN(C)C: CC(=O)O[CH-]C(=O)C=CCN(C)C; 2.175
- C[N]c1ccccc1OC(O)C=COC: C[N-]c1ccccc1OC(O)C=COC; 2.145
- CNc1ccccc1OC([O])C=COC: CNc1ccccc1OC([O-])C=COC; 3.120